**Computed tautomeric equilibria (isolated molecules, 298.15 K, from a machine-learned potential, ±0.7 kcal/mol)**

| tautomer A | tautomer B | ΔH (A to B) (kcal/mol) | ΔG (A to B) (kcal/mol) |
| --- | --- | --- | --- |
| CC(O)=NCNC(=O)c1cccc(N(C)C)c1 | CC(=O)NCNC(=O)c1cccc(N(C)C)c1 | -11.9 | -13.1 |
| C=C(O)NCNC(=O)c1cccc(N(C)C)c1 | CC(=O)NCNC(=O)c1cccc(N(C)C)c1 | -25.4 | -26.3 |
| CC(=O)NCN=C(O)c1cccc(N(C)C)c1 | CC(=O)NCNC(=O)c1cccc(N(C)C)c1 | -11.0 | -12.0 |
| CC(O)=NCN=C(O)c1cccc(N(C)C)c1 | CC(=O)NCNC(=O)c1cccc(N(C)C)c1 | -26.3 | -27.1 |
| C=C(O)NCNC(=O)C1=CC=CC(=O)C1 | CC(=O)NCNC(=O)c1cccc(O)c1 | -44.5 | -45.1 |
| C=C(O)NCN=C(O)C1=CC=CC(=O)C1 | CC(=O)NCNC(=O)c1cccc(O)c1 | -56.6 | -56.8 |
| CC(O)=NCN=C(O)C1=CC=CC(=O)C1 | CC(=O)NCNC(=O)c1cccc(O)c1 | -42.8 | -42.8 |
| CC(O)=NCNC(=O)C1=CC=CC(=O)C1 | CC(=O)NCNC(=O)c1cccc(O)c1 | -30.2 | -30.7 |